Geometry (computed, isolated molecules, Å, at the energy minimum):

CC(=O)CCc1nnco1, C6H8N2O2:

18
CC(=O)CCc1nnco1
C 0.300 0.759 1.179
H -1.574 -0.782 0.018
C 1.845 0.895 2.604
H -0.386 2.013 -0.361
C -0.183 -0.390 -1.572
C -0.204 -1.836 -1.971
C -1.258 0.060 -0.595
O 0.633 0.396 -2.000
N 0.726 -0.442 1.365
H -1.207 -2.132 -2.280
H -2.119 0.374 -1.189
H 0.059 -2.432 -1.096
O 0.961 1.673 1.933
H -1.595 1.627 0.861
H 2.518 1.371 3.291
C -0.779 1.215 0.268
N 1.756 -0.352 2.315
H 0.508 -2.016 -2.770

Rotational constants (GHz): 2.797, 0.871, 0.786

CC(=O)Oc1cc([S@@](C)=O)[nH]n1, C6H8N2O3S:

20
CC(=O)Oc1cc([S@@](C)=O)[nH]n1
O -1.000 1.853 1.755
O -0.099 -3.318 -2.424
S -1.115 -2.364 -1.917
C -0.534 -0.294 0.058
C 0.685 -0.053 0.723
H 0.075 3.386 3.505
O 1.039 0.871 1.666
H -1.905 -0.279 -2.752
H -0.339 -0.760 -3.488
H 1.200 2.073 3.940
C 0.799 2.674 3.127
C -1.324 -1.097 -3.174
N 1.071 -1.669 -0.555
H 1.632 3.195 2.660
H 1.568 -2.418 -1.008
N 1.654 -0.882 0.361
C 0.139 1.784 2.120
C -0.217 -1.356 -0.767
H -1.860 -1.559 -3.999
H -1.470 0.214 0.171

Rotational constants (GHz): 2.361, 0.388, 0.347

Nc1cc(OC(F)(F)F)cnn1, C5H4F3N3O:

16
Nc1cc(OC(F)(F)F)cnn1
N -2.030 0.522 1.417
F 3.528 1.488 0.460
N -2.362 -0.377 0.491
C -1.435 -0.809 -0.361
H 0.615 -0.750 -1.064
O 1.431 1.161 0.801
C 2.491 0.794 0.045
H -2.837 -1.878 -1.304
F 2.300 1.046 -1.249
C -0.798 0.988 1.479
H -0.585 1.720 2.245
H -1.356 -1.827 -2.121
C 0.205 0.568 0.597
C -0.100 -0.361 -0.357
F 2.769 -0.502 0.162
N -1.837 -1.784 -1.241

Rotational constants (GHz): 2.026, 0.583, 0.491

O=CCSC[N+](=O)[O-], C3H5NO3S:

13
O=CCSC[N+](=O)[O-]
H 2.487 -0.999 -1.014
O -2.940 -0.032 1.358
O 0.660 -1.281 -1.812
S 0.817 0.477 1.115
C 1.477 -0.611 -1.224
H 2.025 1.397 -0.676
N -1.929 0.375 0.812
H 0.302 1.198 -1.129
C 1.159 0.737 -0.649
H -0.675 -1.157 0.171
C -0.690 -0.464 1.011
H -0.841 -1.000 1.941
O -1.851 1.358 0.097

Rotational constants (GHz): 2.846, 1.119, 0.987